A relaxed molecule: calculated positions (Å); atoms in the order of the SMILES, hydrogens last

atom,x (Å),y (Å),z (Å)
C1,1.228,-1.492,-1.070
C2,0.688,-0.263,-0.334
C3,1.232,-0.285,1.092
C4,1.174,0.998,-1.049
C5,-0.833,-0.322,-0.418
C6,-1.723,-0.792,0.701
C7,-1.800,0.633,0.232
N8,-1.318,1.650,1.132
H9,2.318,-1.510,-1.033
H10,0.924,-1.490,-2.118
H11,0.856,-2.408,-0.609
H12,0.981,-1.223,1.590
H13,0.836,0.539,1.681
H14,2.320,-0.208,1.063
H15,0.870,1.892,-0.506
H16,0.767,1.053,-2.060
H17,2.264,1.002,-1.122
H18,-1.165,-0.627,-1.404
H19,-1.257,-0.933,1.665
H20,-2.541,-1.460,0.479
H21,-2.667,0.879,-0.374
H22,-2.019,1.856,1.832
H23,-1.135,2.510,0.632

Bonds of each atom but hydrogen, with their lengths:
C1: C2 1.531, H9 1.091, H10 1.091, H11 1.091
C2: C1 1.531, C3 1.526, C4 1.529, C5 1.524
C3: C2 1.526, H12 1.091, H13 1.088, H14 1.091
C4: C2 1.529, H15 1.089, H16 1.091, H17 1.092
C5: C2 1.524, C6 1.505, C7 1.507, H18 1.084
C6: C5 1.505, C7 1.502, H19 1.080, H20 1.079
C7: C5 1.507, C6 1.502, N8 1.441, H21 1.086
N8: C7 1.441, H22 1.012, H23 1.011

SMILES: CC(C)(C)[C@H]1C[C@H]1N